Conformers (calculated, gas phase, atoms numbered as in the SMILES, hydrogens last, ±0.1 kcal/mol)

C=Cc1cc(C(=O)O)ccn1:

conformer,shape,relative energy (kcal/mol)
1,C1-C2-C3-C4 -180°; C4-C5-C6-O7 -1°; C5-C6-O8-H16 180°,0.00
2,C1-C2-C3-C4 -180°; C4-C5-C6-O7 -179°; C5-C6-O8-H16 -180°,0.05
3,C1-C2-C3-C4 -6°; C4-C5-C6-O7 -1°; C5-C6-O8-H16 -180°,0.60
4,C1-C2-C3-C4 -1°; C4-C5-C6-O7 179°; C5-C6-O8-H16 180°,0.65
5,C1-C2-C3-C4 180°; C4-C5-C6-O7 -21°; C5-C6-O8-H16 -7°,6.02

CCCCC1CC1:

conformer,shape,relative energy (kcal/mol)
1,C1-C2-C3-C4 -179°; C2-C3-C4-C5 179°; C3-C4-C5-C6 155°,0.00
2,C1-C2-C3-C4 178°; C2-C3-C4-C5 65°; C3-C4-C5-C6 80°,0.38
3,C1-C2-C3-C4 -179°; C2-C3-C4-C5 -65°; C3-C4-C5-C6 91°,0.51
4,C1-C2-C3-C4 -64°; C2-C3-C4-C5 -175°; C3-C4-C5-C6 -155°,0.55
5,C1-C2-C3-C4 -60°; C2-C3-C4-C5 -60°; C3-C4-C5-C6 -79°,0.79

CN(C)[C@@H]1CC[C@@H](S(C)(=O)=O)C[C@@H]1S(C)(=O)=O:

conformer,shape,relative energy (kcal/mol)
1,C1-N2-C4-C5 -39°; C6-C7-S8-C9 -168°; C12-C13-S14-C15 160°; N2 on C4 equatorial; S8 on C7 equatorial; S14 on C13 axial,0.00
2,C1-N2-C4-C5 -163°; C6-C7-S8-C9 -66°; C12-C13-S14-C15 162°; N2 on C4 equatorial; S8 on C7 equatorial; S14 on C13 axial,1.38
3,C1-N2-C4-C5 49°; C6-C7-S8-C9 -62°; C12-C13-S14-C15 43°; N2 on C4 equatorial; S8 on C7 equatorial; S14 on C13 axial,2.80
4,C1-N2-C4-C5 -172°; C6-C7-S8-C9 -64°; C12-C13-S14-C15 40°; N2 on C4 equatorial; S8 on C7 equatorial; S14 on C13 axial,3.01
5,C1-N2-C4-C5 -88°; C6-C7-S8-C9 -64°; C12-C13-S14-C15 46°; N2 on C4 equatorial; S8 on C7 equatorial; S14 on C13 axial,4.13

CN(C)[C@@H]1CC[C@@H](S(C)(=O)=O)C[C@H]1S(C)(=O)=O:

conformer,shape,relative energy (kcal/mol)
1,C1-N2-C4-C5 -81°; C6-C7-S8-C9 -179°; C12-C13-S14-C15 -161°; N2 on C4 equatorial; S8 on C7 equatorial; S14 on C13 equatorial,0.00
2,C1-N2-C4-C5 47°; C6-C7-S8-C9 67°; C12-C13-S14-C15 -159°; N2 on C4 equatorial; S8 on C7 equatorial; S14 on C13 equatorial,0.46
3,C1-N2-C4-C5 57°; C6-C7-S8-C9 -176°; C12-C13-S14-C15 88°; N2 on C4 equatorial; S8 on C7 equatorial; S14 on C13 equatorial,1.14
4,C1-N2-C4-C5 -81°; C6-C7-S8-C9 -64°; C12-C13-S14-C15 -159°; N2 on C4 equatorial; S8 on C7 equatorial; S14 on C13 equatorial,1.38
5,C1-N2-C4-C5 58°; C6-C7-S8-C9 -62°; C12-C13-S14-C15 88°; N2 on C4 equatorial; S8 on C7 equatorial; S14 on C13 equatorial,2.52

CN(C)[C@@H]1CC[C@H](S(C)(=O)=O)C[C@H]1S(C)(=O)=O:

conformer,shape,relative energy (kcal/mol)
1,C1-N2-C4-C5 -40°; C6-C7-S8-C9 170°; C12-C13-S14-C15 -165°; N2 on C4 axial; S8 on C7 equatorial; S14 on C13 axial,0.00
2,C1-N2-C4-C5 47°; C6-C7-S8-C9 168°; C12-C13-S14-C15 -170°,0.16
3,C1-N2-C4-C5 -172°; C6-C7-S8-C9 -60°; C12-C13-S14-C15 -68°; N2 on C4 axial; S8 on C7 equatorial; S14 on C13 axial,0.25
4,C1-N2-C4-C5 -165°; C6-C7-S8-C9 68°; C12-C13-S14-C15 -170°; N2 on C4 axial; S8 on C7 equatorial; S14 on C13 axial,1.19
5,C1-N2-C4-C5 -71°; C6-C7-S8-C9 171°; C12-C13-S14-C15 -159°; N2 on C4 axial; S8 on C7 equatorial; S14 on C13 axial,1.48

C[S@@](=O)/C=C/C=N/CCO:

conformer,shape,relative energy (kcal/mol)
1,C1-S2-C4-C5 -118°; C4-C5-C6-N7 -178°; C6-N7-C8-C9 133°; N7-C8-C9-O10 58°; C8-C9-O10-H21 -47°,0.00
2,C1-S2-C4-C5 -119°; C4-C5-C6-N7 8°; C6-N7-C8-C9 -129°; N7-C8-C9-O10 -59°; C8-C9-O10-H21 47°,1.32
3,C1-S2-C4-C5 -120°; C4-C5-C6-N7 -7°; C6-N7-C8-C9 131°; N7-C8-C9-O10 58°; C8-C9-O10-H21 -47°,1.33
4,C1-S2-C4-C5 118°; C4-C5-C6-N7 178°; C6-N7-C8-C9 121°; N7-C8-C9-O10 -63°; C8-C9-O10-H21 66°,1.64